# Bond dissociation enthalpies, calculated (gas phase, 298.15 K, some bonds left out, from a machine-learned potential, ±0.02 eV)

## C1CCC2SC2CC1

bond  radicals formed                        bond dissociation enthalpy (eV)
C-H   [CH]1CCC2SC2CC1 + hydrogen atom ([H])  4.278
C-H   [CH]1CCCC2SC2C1 + hydrogen atom ([H])  4.257
C-H   C1CC[C]2SC2CC1 + hydrogen atom ([H])   4.244

## N#CCC=NCC(=O)O

bond  radicals formed                          bond dissociation enthalpy (eV)
O-H   N#CCC=NCC([O])=O + hydrogen atom ([H])   4.797
C-O   N#CCC=NC[C]=O + hydroxyl radical ([OH])  4.733
C-C   [C]#N + [CH2]C=NCC(=O)O                  4.608
C-H   N#CC[C]=NCC(=O)O + hydrogen atom ([H])   4.299
C-H   N#C[CH]C=NCC(=O)O + hydrogen atom ([H])  3.726
C-H   N#CCC=N[CH]C(=O)O + hydrogen atom ([H])  3.691
C-C   [CH2]C#N + [CH]=NCC(=O)O                 3.577
C-C   [CH2]N=CCC#N + O=[C]O                    3.405
C-N   [N]=CCC#N + [CH2]C(=O)O                  3.072

## CC(=O)NC1CC1C(C)=O

bond  radicals formed                               bond dissociation enthalpy (eV)
C-H   CC(=O)NC1[CH]C1C(C)=O + hydrogen atom ([H])   4.709
C-H   CC(=O)NC1C[C]1C(C)=O + hydrogen atom ([H])    4.603
C-N   CC([NH])=O + CC(=O)C1[CH]C1                   4.586
N-H   CC(=O)[N]C1CC1C(C)=O + hydrogen atom ([H])    4.431
C-H   CC(=O)N[C]1CC1C(C)=O + hydrogen atom ([H])    4.411
C-H   [CH2]C(=O)NC1CC1C(C)=O + hydrogen atom ([H])  4.270
C-C   CC(=O)NC1[CH]C1 + acetyl radical (C[C]=O)     4.220
C-H   [CH2]C(=O)C1CC1NC(C)=O + hydrogen atom ([H])  4.189
C-N   acetyl radical (C[C]=O) + CC(=O)C1CC1[NH]     4.011
C-C   methyl radical ([CH3]) + CC(=O)C1CC1N[C]=O    3.875
C-C   CC(=O)NC1CC1[C]=O + methyl radical ([CH3])    3.774

## CC(=O)c1cc([N+](=O)[O-])cc(S(C)(=O)=O)c1

bond  radicals formed                                                     bond dissociation enthalpy (eV)
C-H   CC(=O)c1cc([N+](=O)[O-])[c]c(S(C)(=O)=O)c1 + hydrogen atom ([H])    5.078
C-H   CC(=O)c1[c]c([N+](=O)[O-])cc(S(C)(=O)=O)c1 + hydrogen atom ([H])    4.991
C-H   CC(=O)c1[c]c(S(C)(=O)=O)cc([N+](=O)[O-])c1 + hydrogen atom ([H])    4.959
C-H   [CH2]S(=O)(=O)c1cc(C(C)=O)cc([N+](=O)[O-])c1 + hydrogen atom ([H])  4.530
C-C   acetyl radical (C[C]=O) + CS(=O)(=O)c1c[c]cc([N+](=O)[O-])c1        4.230
C-H   [CH2]C(=O)c1cc([N+](=O)[O-])cc(S(C)(=O)=O)c1 + hydrogen atom ([H])  4.182
C-C   methyl radical ([CH3]) + CS(=O)(=O)c1cc([C]=O)cc([N+](=O)[O-])c1    3.772
C-S   CC(=O)c1c[c]cc([N+](=O)[O-])c1 + C[S](=O)=O                         3.492
C-S   CC(=O)c1cc([N+](=O)[O-])cc([S](=O)=O)c1 + methyl radical ([CH3])    3.154
C-N   CC(=O)c1c[c]cc(S(C)(=O)=O)c1 + O=[N+][O-]                           3.061

## C=CCCc1cccc(Br)c1

bond  radicals formed                               bond dissociation enthalpy (eV)
C-H   C=CCCc1cc[c]c(Br)c1 + hydrogen atom ([H])     4.957
C-H   C=CCCc1[c]c(Br)ccc1 + hydrogen atom ([H])     4.934
C-H   C=CCCc1[c]ccc(Br)c1 + hydrogen atom ([H])     4.905
C-H   C=CCCc1c[c]cc(Br)c1 + hydrogen atom ([H])     4.885
C-H   [CH]=CCCc1cccc(Br)c1 + hydrogen atom ([H])    4.807
C-H   C=[C]CCc1cccc(Br)c1 + hydrogen atom ([H])     4.667
C-C   [CH2]CC=C + Brc1c[c]ccc1                      4.481
C-C   vinyl radical ([CH]=C) + [CH2]Cc1cccc(Br)c1   4.372
C-H   C=CC[CH]c1cccc(Br)c1 + hydrogen atom ([H])    3.823
C-H   C=C[CH]Cc1cccc(Br)c1 + hydrogen atom ([H])    3.722
C-Br  C=CCCc1c[c]ccc1 + bromine atom ([Br])         3.564
C-C   allyl radical ([CH2]C=C) + [CH2]c1cccc(Br)c1  2.733

## COCc1cnco1

bond  radicals formed                        bond dissociation enthalpy (eV)
C-H   COCc1[c]nco1 + hydrogen atom ([H])     5.160
C-H   COCc1cn[c]o1 + hydrogen atom ([H])     5.150
C-C   [CH2]OC + [c]1cnco1                    4.716
C-H   [CH2]OCc1cnco1 + hydrogen atom ([H])   4.195
C-O   methyl radical ([CH3]) + [O]Cc1cnco1   3.688
C-H   CO[CH]c1cnco1 + hydrogen atom ([H])    3.648
C-O   methoxy radical (C[O]) + [CH2]c1cnco1  3.025